## Isomers (calculated, isolated molecules, 298.15 K)

### C10H13BO4 (±0.7 kcal/mol)

| isomer | relative enthalpy (kcal/mol) |
| --- | --- |
| O=C(CB(O)O)C[C@@H](O)c1ccccc1 | 0.0 |
| O=C(Cc1ccccc1)C[C@@H](O)B(O)O | 4.7 |

### C12H23BrN2 (±0.2 kcal/mol)

| isomer | relative enthalpy (kcal/mol) |
| --- | --- |
| NN[C@@H]1CCC[C@@H]2CCC[C@@H](Br)C[C@@H]2C1 | 0.0 |
| NN[C@@H]1CCC[C@@H]2CCC[C@H](Br)C[C@H]2C1 | 0.1 |
| NN[C@@H]1CCC[C@@H]2CCC[C@H](Br)C[C@@H]2C1 | 0.4 |
| NN[C@@H]1CCC[C@@H]2CCC[C@@H](Br)C[C@H]2C1 | 1.5 |

### C6H7NO4 (±0.2 kcal/mol)

| isomer | relative enthalpy (kcal/mol) |
| --- | --- |
| O=C(O)CC(=O)/N=C/[C@@H]1CO1 | 0.0 |
| O=C(O)CC(=O)/N=C\[C@@H]1CO1 | 1.0 |